Isomers, computed (gas phase, 298.15 K, from a machine-learned potential, ±1.4 kJ/mol)

C5H11BrNOP:

isomer: ΔH relative to the lowest isomer listed (kJ/mol)
- CP(C)CC(=N)OCBr: 0.0
- CP(C)COC(=N)CBr: 10.3

C14H27N3O:

- CC(=O)N[C@@H]1CCC[C@@]2(N(C)C)CCNC[C@@]12C: 0.0
- CC(=O)N[C@@H]1CCC[C@]2(N(C)C)CCNC[C@]12C: 19.0
- CC(=O)N[C@@H]1CCC[C@]2(N(C)C)CCNC[C@@]12C: 27.5
- CC(=O)N[C@@H]1CCC[C@@]2(N(C)C)CCNC[C@]12C: 32.8